**Proton affinities (calculated, gas phase, 298.15 K, from a machine-learned potential, ±0.02 eV)**

OC1CCCC(Br)C1

| ion formed | atom | proton affinity (eV) |
| --- | --- | --- |
| [OH2+]C1CCCC(Br)C1 | O | 8.604 |

C=C(CC#N)COC=CCl

| ion formed | atom | proton affinity (eV) |
| --- | --- | --- |
| C=C(CC#[NH+])COC=CCl | N | 8.504 |
| C=C(CC#N)C[OH+]C=CCl | O | 8.186 |

FC(F)C(Cl)CS

| ion formed | atom | proton affinity (eV) |
| --- | --- | --- |
| FC(F)C(Cl)C[SH2+] | S | 7.997 |